Reaction thermochemistry, calculated (gas phase, 298.15 K, ±0.03 eV):

| reaction | ΔH (eV) | ΔG (eV) |
| --- | --- | --- |
| CSCN(C)C(=O)CN + water, O -> CNCSC + glycine, NCC(=O)O | 0.246 | 0.188 |
| CSCN(C)C(=O)CN + chlorine, ClCl -> CN(CSCCl)C(=O)CN + hydrogen chloride, Cl | -1.249 | -1.158 |
| CSCN(C)C(=O)CN + chlorine, ClCl -> CSCN(C)C(=O)C(N)Cl + hydrogen chloride, Cl | -1.436 | -1.364 |
| CSCN(C)C(=O)CN + methane, C -> methylamine, CN + CSCN(C)C(C)=O | 0.197 | 0.124 |
| CSCN(C)C(=O)CN + hydrogen peroxide, OO -> CN(CS(C)=O)C(=O)CN + water, O | -2.235 | -2.125 |
| CSCN(C)C(=O)CN + methane, C -> ethylamine, CCN + CSCN(C)C=O | 0.281 | 0.222 |